Effects of one substituent (calculated, gas phase, 298.15 K, from a machine-learned potential, ±3 kJ/mol)

Bond dissociation enthalpy:

substituent     molecule                                 product                                        bond dissociation enthalpy (kJ/mol)
mercapto        O=C(CS)Nc1cccc([N+](=O)[O-])c1           [NH]C(=O)CS + O=[N+]([O-])c1c[c]ccc1           471.3
methylthio      CSCC(=O)Nc1cccc([N+](=O)[O-])c1          CSCC([NH])=O + O=[N+]([O-])c1c[c]ccc1          472.0
methylsulfonyl  CS(=O)(=O)CC(=O)Nc1cccc([N+](=O)[O-])c1  CS(=O)(=O)CC([NH])=O + O=[N+]([O-])c1c[c]ccc1  473.8
formyl          O=CCC(=O)Nc1cccc([N+](=O)[O-])c1         [NH]C(=O)CC=O + O=[N+]([O-])c1c[c]ccc1         474.0
carbamoyl       NC(=O)CC(=O)Nc1cccc([N+](=O)[O-])c1      [NH]C(=O)CC(N)=O + O=[N+]([O-])c1c[c]ccc1      476.2

substituent      molecule               product                          bond dissociation enthalpy (kJ/mol)
methoxycarbonyl  COC(=O)CCC(C)C(C)(C)C  [CH2]C(CCC(=O)OC)C(C)(C)C + [H]  416.4
bromo            CC(CCBr)C(C)(C)C       [CH2]C(CCBr)C(C)(C)C + [H]       418.6
cyclopropyl      CC(CCC1CC1)C(C)(C)C    [CH2]C(CCC1CC1)C(C)(C)C + [H]    419.4
methylthio       CSCCC(C)C(C)(C)C       [CH2]C(CCSC)C(C)(C)C + [H]       419.6
methoxy          COCCC(C)C(C)(C)C       [CH2]C(CCOC)C(C)(C)C + [H]       420.0

Hydrogenation of the C#C bond to C=C with [H][H]:

substituent    molecule          product           reaction enthalpy (kJ/mol)
mercapto       CC(C)CC#CCS       CC(C)CC=CCS       -169.9
carboxy        CC(C)CC#CCC(=O)O  CC(C)CC=CCC(=O)O  -167.4
amino          CC(C)CC#CCN       CC(C)CC=CCN       -163.0
acetyl         CC(=O)CC#CCC(C)C  CC(=O)CC=CCC(C)C  -161.8
hydroxymethyl  CC(C)CC#CCCO      CC(C)CC=CCCO      -159.6